## Bond dissociation enthalpies (computed, gas phase, 298.15 K, ±0.02 eV)

### O=C1C=CC=CC1CCO

| bond | radicals formed | bond dissociation enthalpy (eV) |
| --- | --- | --- |
| C-C | O=C1[CH]C=CC=C1 + [CH2]CO | 2.638 |
| C-C | [CH2]C1C=CC=CC1=O + [CH2]O | 3.878 |
| C-O | [CH2]CC1C=CC=CC1=O + [OH] | 4.184 |
| C-H | O=C1[C]=CC=CC1CCO + [H] | 4.941 |
| C-H | O=C1C=[C]C=CC1CCO + [H] | 4.785 |
| C-H | O=C1C=C[C]=CC1CCO + [H] | 4.884 |
| C-H | O=C1C=CC=[C]C1CCO + [H] | 4.800 |
| C-H | O=C1C=CC=C[C]1CCO + [H] | 2.902 |
| C-H | O=C1C=CC=CC1[CH]CO + [H] | 4.288 |
| C-H | O=C1C=CC=CC1C[CH]O + [H] | 4.055 |
| O-H | [O]CCC1C=CC=CC1=O + [H] | 4.624 |

### O=C1C=CC=CC1CO

| bond | radicals formed | bond dissociation enthalpy (eV) |
| --- | --- | --- |
| C-C | O=C1[CH]C=CC=C1 + [CH2]O | 2.500 |
| C-O | [CH2]C1C=CC=CC1=O + [OH] | 4.205 |
| C-H | O=C1[C]=CC=CC1CO + [H] | 4.950 |
| C-H | O=C1C=[C]C=CC1CO + [H] | 4.791 |
| C-H | O=C1C=C[C]=CC1CO + [H] | 4.882 |
| C-H | O=C1C=CC=[C]C1CO + [H] | 4.798 |
| C-H | O=C1C=CC=C[C]1CO + [H] | 2.951 |
| C-H | O=C1C=CC=CC1[CH]O + [H] | 4.086 |
| O-H | [O]CC1C=CC=CC1=O + [H] | 4.640 |

### O=C1C=CC=CC1OC(F)(F)F

| bond | radicals formed | bond dissociation enthalpy (eV) |
| --- | --- | --- |
| C-O | O=C1[CH]C=CC=C1 + [O]C(F)(F)F | 2.689 |
| C-O | [O]C1C=CC=CC1=O + F[C](F)F | 4.466 |
| C-F | O=C1C=CC=CC1O[C](F)F + [F] | 5.518 |
| C-H | O=C1[C]=CC=CC1OC(F)(F)F + [H] | 4.947 |
| C-H | O=C1C=[C]C=CC1OC(F)(F)F + [H] | 4.803 |
| C-H | O=C1C=C[C]=CC1OC(F)(F)F + [H] | 4.892 |
| C-H | O=C1C=CC=[C]C1OC(F)(F)F + [H] | 4.882 |
| C-H | O=C1C=CC=C[C]1OC(F)(F)F + [H] | 2.899 |

### O=C1C=CC=CC1Oc1ccccc1

| bond | radicals formed | bond dissociation enthalpy (eV) |
| --- | --- | --- |
| C-O | O=C1[CH]C=CC=C1 + [O]c1ccccc1 | 1.377 |
| C-O | [O]C1C=CC=CC1=O + [c]1ccccc1 | 4.396 |
| C-H | O=C1[C]=CC=CC1Oc1ccccc1 + [H] | 4.923 |
| C-H | O=C1C=[C]C=CC1Oc1ccccc1 + [H] | 4.783 |
| C-H | O=C1C=C[C]=CC1Oc1ccccc1 + [H] | 4.870 |
| C-H | O=C1C=CC=[C]C1Oc1ccccc1 + [H] | 4.854 |
| C-H | O=C1C=CC=C[C]1Oc1ccccc1 + [H] | 2.744 |
| C-H | O=C1C=CC=CC1Oc1[c]cccc1 + [H] | 4.849 |
| C-H | O=C1C=CC=CC1Oc1c[c]ccc1 + [H] | 4.881 |
| C-H | O=C1C=CC=CC1Oc1cc[c]cc1 + [H] | 4.929 |

### O=C1C=CC=CC1S

| bond | radicals formed | bond dissociation enthalpy (eV) |
| --- | --- | --- |
| C-S | O=C1[CH]C=CC=C1 + [SH] | 1.853 |
| C-H | O=C1[C]=CC=CC1S + [H] | 4.946 |
| C-H | O=C1C=[C]C=CC1S + [H] | 4.797 |
| C-H | O=C1C=C[C]=CC1S + [H] | 4.886 |
| C-H | O=C1C=CC=[C]C1S + [H] | 4.823 |
| C-H | O=C1C=CC=C[C]1S + [H] | 2.651 |
| S-H | O=C1C=CC=CC1[S] + [H] | 3.802 |

### O=C1C=CC=CC1[SiH3]

| bond | radicals formed | bond dissociation enthalpy (eV) |
| --- | --- | --- |
| C-Si | O=C1[CH]C=CC=C1 + [SiH3] | 2.526 |
| C-H | O=C1[C]=CC=CC1[SiH3] + [H] | 4.934 |
| C-H | O=C1C=[C]C=CC1[SiH3] + [H] | 4.773 |
| C-H | O=C1C=C[C]=CC1[SiH3] + [H] | 4.902 |
| C-H | O=C1C=CC=[C]C1[SiH3] + [H] | 4.778 |
| C-H | O=C1C=CC=C[C]1[SiH3] + [H] | 3.072 |
| Si-H | O=C1C=CC=CC1[SiH2] + [H] | 3.986 |

### O=C1C=CC=CC1c1ccc(F)cc1

| bond | radicals formed | bond dissociation enthalpy (eV) |
| --- | --- | --- |
| C-C | O=C1[CH]C=CC=C1 + Fc1cc[c]cc1 | 3.092 |
| C-F | O=C1C=CC=CC1c1cc[c]cc1 + [F] | 5.491 |
| C-H | O=C1[C]=CC=CC1c1ccc(F)cc1 + [H] | 4.929 |
| C-H | O=C1C=[C]C=CC1c1ccc(F)cc1 + [H] | 4.780 |
| C-H | O=C1C=C[C]=CC1c1ccc(F)cc1 + [H] | 4.872 |
| C-H | O=C1C=CC=[C]C1c1ccc(F)cc1 + [H] | 4.787 |
| C-H | O=C1C=CC=C[C]1c1ccc(F)cc1 + [H] | 2.794 |
| C-H | O=C1C=CC=CC1c1[c]cc(F)cc1 + [H] | 4.896 |
| C-H | O=C1C=CC=CC1c1c[c]c(F)cc1 + [H] | 4.989 |

### O=CC1C=CC=CC1=O

| bond | radicals formed | bond dissociation enthalpy (eV) |
| --- | --- | --- |
| C-C | [CH]=O + O=C1[CH]C=CC=C1 | 2.225 |
| C-H | O=[C]C1C=CC=CC1=O + [H] | 3.955 |
| C-H | O=C[C]1C=CC=CC1=O + [H] | 2.870 |
| C-H | O=CC1[C]=CC=CC1=O + [H] | 4.856 |
| C-H | O=CC1C=[C]C=CC1=O + [H] | 4.886 |
| C-H | O=CC1C=C[C]=CC1=O + [H] | 4.792 |
| C-H | O=CC1C=CC=[C]C1=O + [H] | 4.955 |